## Computed interaction energies of NC(=O)NF and S, H···S (isolated molecules, molecules kept rigid in the shapes that they have in contact, zero with the same shapes far apart, from a machine-learned potential, ±0.1 kcal/mol)

distance (Å): energy (kcal/mol)
2.16: -2.9
2.36: -5.1
2.56: -5.6
2.76: -5.3
2.96: -4.7
3.26: -3.6
3.56: -2.7
4.06: -1.7
4.56: -1.0
5.56: -0.4
6.56: -0.2
8.56: -0.1